Distorted molecules, calculated positions (Å) and forces (kcal/mol/Å, ±0.2). Atoms in the order of the SMILES, hydrogens last

C=C[C@@H](CC(=O)O)N/C=C/C

Energy above the relaxed shape: 38.9 kcal/mol

atom  x (Å)   y (Å)   z (Å)   Fx (kcal/mol/Å)  Fy (kcal/mol/Å)  Fz (kcal/mol/Å)
C1    -0.881  -1.106  -2.142  38.1             142.3            171.3
C2    -1.045  -0.669  -0.781  -11.9            -84.0            -117.0
C3    -0.419  0.469   -0.219  10.4             120.2            15.3
C4    -1.489  1.628   0.065   -9.6             -83.7            1.6
C5    -2.514  1.281   1.095   2.5              -45.9            34.5
O6    -2.419  0.305   1.881   -21.4            68.1             -45.5
O7    -3.550  2.190   1.092   37.0             -27.9            -6.3
N8    0.329   0.322   1.016   3.1              -11.8            -24.3
C9    1.552   -0.384  0.884   -60.1            12.8             93.1
C10   2.243   -0.625  -0.171  55.7             -30.5            -25.6
C11   3.588   -1.336  -0.136  -1.6             54.2             53.6
H12   -0.225  -0.525  -2.702  20.3             12.0             -30.4
H13   -1.307  -1.920  -2.400  -64.5            -121.3           -50.8
H14   -1.699  -1.259  -0.164  -3.1             -3.0             7.5
H15   0.240   0.999   -0.973  -10.1            -19.5            15.9
H16   -1.996  1.848   -0.820  -21.0            7.0              -35.7
H17   -1.105  2.507   0.397   42.8             57.4             20.6
H18   -4.140  1.831   1.738   -21.4            -2.7             19.7
H19   -0.313  0.016   1.747   14.3             -3.9             -2.3
H20   1.817   -0.700  1.887   16.0             -3.9             -3.2
H21   1.836   -0.341  -1.080  -9.0             9.9              -41.5
H22   3.564   -2.264  -0.621  5.8              -24.6            -24.3
H23   4.383   -0.619  -0.471  -12.1            -24.3            -1.0
H24   3.794   -1.542  0.956   -0.3             2.9              -25.3

Bond to hydrogen, length, relaxed length, force on H away from its neighbour:
C1–H12 1.040 1.083 35.9
C1–H13 0.954 1.080 146.0
C2–H14 1.075 1.085 7.8
C3–H15 1.133 1.091 -25.6
C4–H16 1.043 1.090 42.0
C4–H17 1.015 1.092 72.6
O7–H18 0.946 0.966 27.8
N8–H19 1.020 1.008 -9.5
C9–H20 1.084 1.084 2.1
C10–H21 1.036 1.082 42.7
C11–H22 1.047 1.091 32.9
C11–H23 1.122 1.092 -23.8
C11–H24 1.130 1.090 -25.0

CP(C)[C@@H](O)CC(=O)CC1CC1

Energy above the relaxed shape: 5.2 kcal/mol

atom  x (Å)   y (Å)   z (Å)   Fx (kcal/mol/Å)  Fy (kcal/mol/Å)  Fz (kcal/mol/Å)
C1    0.948   -2.436  2.413   2.1              3.7              -3.2
P2    -0.400  -1.189  2.449   -4.6             8.3              0.4
C3    -0.104  -0.481  4.114   -0.6             -0.6             0.9
C4    0.332   0.219   1.446   72.0             -101.2           -20.6
O5    1.711   0.404   1.859   -20.0            8.2              -1.5
C6    0.335   -0.204  -0.047  -10.1            14.6             10.4
C7    0.845   0.904   -0.939  0.3              -0.4             -1.4
O8    1.427   1.874   -0.491  -0.6             0.1              -0.2
C9    0.566   0.786   -2.419  0.6              -0.2             -0.5
C10   -0.793  1.371   -2.728  -0.1             -0.2             -0.2
C11   -2.021  0.507   -2.652  -0.5             0.3              -0.2
C12   -1.502  0.965   -3.987  0.6              -0.9             0.4
H13   0.989   -2.921  1.438   0.1              0.1              0.2
H14   0.726   -3.205  3.153   -1.2             1.1              0.2
H15   1.912   -1.983  2.634   0.2              -0.3             -0.1
H16   0.936   -0.185  4.239   0.2              0.0              -0.1
H17   -0.744  0.390   4.258   0.0              -0.4             0.0
H18   -0.368  -1.221  4.868   0.0              0.0              0.7
H19   -0.239  1.039   1.592   -40.5            65.2             10.7
H20   2.009   1.151   1.328   2.5              0.9              0.3
H21   -0.684  -0.453  -0.354  0.0              -0.5             -2.4
H22   0.949   -1.089  -0.247  0.0              1.3              6.6
H23   0.586   -0.263  -2.723  0.0              0.3              -0.1
H24   1.344   1.328   -2.956  -0.2             -0.1             0.0
H25   -0.914  2.402   -2.424  0.1              0.0              0.0
H26   -2.934  0.949   -2.282  0.3              -0.1             -0.1
H27   -1.888  -0.535  -2.400  0.1              0.1              0.0
H28   -1.017  0.229   -4.613  -0.2             0.3              0.3
H29   -2.060  1.718   -4.519  -0.4             0.5              -0.3

Bond to hydrogen, length, relaxed length, force on H away from its neighbour:
C1–H13 1.090 1.090 -0.2
C1–H14 1.090 1.090 -0.4
C1–H15 1.088 1.088 0.0
C3–H16 1.089 1.089 0.2
C3–H17 1.090 1.090 -0.3
C3–H18 1.089 1.089 0.5
C4–H19 1.010 1.098 77.4
O5–H20 0.964 0.964 1.3
C6–H21 1.093 1.093 0.8
C6–H22 1.096 1.096 -2.3
C9–H23 1.092 1.092 -0.3
C9–H24 1.090 1.090 -0.2
C10–H25 1.082 1.082 0.0
C11–H26 1.080 1.080 -0.3
C11–H27 1.080 1.080 -0.1
C12–H28 1.081 1.081 -0.5
C12–H29 1.078 1.078 0.7

COC/C(O)=C\Oc1ccccc1

Energy above the relaxed shape: 59.3 kcal/mol

atom  x (Å)   y (Å)   z (Å)   Fx (kcal/mol/Å)  Fy (kcal/mol/Å)  Fz (kcal/mol/Å)
C1    -2.694  -0.681  -1.862  70.6             36.4             61.4
O2    -2.078  -1.862  -2.164  62.1             -47.1            -40.9
C3    -0.573  -1.912  -1.839  -109.5           -54.8            49.8
C4    -0.592  -2.180  -0.360  78.5             50.4             83.8
O5    -1.427  -3.127  0.162   -30.1            -3.5             -42.8
C6    0.313   -1.512  0.581   -121.2           -103.5           -85.0
O7    1.201   -0.705  0.058   55.0             -23.4            -47.7
C8    1.320   0.446   0.627   -25.8            128.9            65.4
C9    0.273   0.979   1.451   82.2             62.6             -9.6
C10   0.444   2.318   2.014   16.0             -41.0            -22.7
C11   1.627   2.997   1.707   -31.2            80.1             52.5
C12   2.592   2.510   0.820   -32.9            85.3             76.8
C13   2.435   1.328   0.373   9.0              -196.1           -117.0
H14   -2.131  0.210   -2.194  -11.2            -6.1             -13.5
H15   -2.601  -0.602  -0.775  -14.0            11.3             8.7
H16   -3.685  -0.701  -2.119  -51.7            -0.5             -22.4
H17   -0.099  -1.055  -2.084  32.1             64.2             -18.6
H18   -0.202  -2.763  -2.356  2.7              -13.7            -15.4
H19   -2.176  -3.269  -0.508  37.5             10.8             28.9
H20   0.313   -1.794  1.607   3.9              3.2              16.3
H21   -0.563  0.454   1.701   -48.8            -33.6            9.5
H22   -0.338  2.726   2.679   16.5             -5.0             -11.8
H23   1.733   4.069   2.239   0.4              -58.2            -34.1
H24   3.459   3.029   0.648   40.5             31.3             -12.5
H25   3.186   0.869   -0.416  -30.8            22.2             40.8

Bond to hydrogen, length, relaxed length, force on H away from its neighbour:
C1–H14 1.105 1.092 -6.6
C1–H15 1.094 1.092 8.3
C1–H16 1.024 1.085 55.7
C3–H17 1.010 1.091 74.1
C3–H18 1.063 1.090 19.4
O5–H19 1.015 0.965 -48.3
C6–H20 1.064 1.082 14.9
C9–H21 1.018 1.079 59.7
C10–H22 1.105 1.081 -20.6
C11–H23 1.201 1.079 -67.0
C12–H24 1.025 1.081 52.2
C13–H25 1.182 1.080 -55.4